Bond dissociation enthalpy by substituent, calculated (gas phase, 298.15 K, machine-learned potential, ±2 kJ/mol)

substituent,molecule,product,bond dissociation enthalpy (kJ/mol)
dihydroxyboryl,C=CCC(CC=O)B(O)O,C=C[CH]C(CC=O)B(O)O + [H],349
methyl,C=CCC(C)CC=O,C=C[CH]C(C)CC=O + [H],357
cyclobutyl,C=CCC(CC=O)C1CCC1,C=C[CH]C(CC=O)C1CCC1 + [H],359
H,C=CCCCC=O,C=C[CH]CCC=O + [H],359
4-fluorophenyl,C=CCC(CC=O)c1ccc(F)cc1,C=C[CH]C(CC=O)c1ccc(F)cc1 + [H],359
allyl,C=CCC(CC=C)CC=O,C=C[CH]C(CC=C)CC=O + [H],360